Computed tautomers (isolated molecules, 298.15 K, from a machine-learned potential, ±0.9 kcal/mol):

tautomer A	tautomer B	ΔH (A to B) (kcal/mol)	ΔG (A to B) (kcal/mol)
CC1(C=O)CCCC(C)(C=NO)CC1	CC1(C=O)CCCC(C)(CN=O)CC1	15.8	15.8
CC1(CN(N)c2cc(S)cc3cnnc(C=NO)c23)CCC1	CC1(CN(N)C2=CC(=S)CC3=C2C(=C=NO)NN=C3)CCC1	42.2	41.3
CC1(CN(N)c2cc(S)cc3cnnc(C=NO)c23)CCC1	CC1(CN(N)C2=c3c(cnnc3=CN=O)CC(=S)C2)CCC1	53.0	52.7
CC1(CN(N)c2cc(S)cc3cnnc(C=NO)c23)CCC1	CC1(CN(N)C2=c3c(cnnc3=C=NO)CC(=S)C2)CCC1	57.1	56.0
CC1(N(CC(=O)O)c2c(C(F)F)cnnc2S)CCOCC(F)C1	CC1(N(C=C(O)O)c2c(C(F)F)cnnc2S)CCOCC(F)C1	22.7	22.3
CC1(N(CC(=O)O)c2c(C(F)F)cnnc2S)CCOCC(F)C1	CC1(N(CC(=O)O)c2c(C(F)F)cn[nH]c2=S)CCOCC(F)C1	-6.7	-6.1
CC1(N(CC(=O)O)c2c(C(F)F)cnnc2S)CCOCC(F)C1	CC1(N(C=C(O)O)c2c(C(F)F)cn[nH]c2=S)CCOCC(F)C1	12.6	13.2
CC1(N)CC(C(=O)c2ccnc(NCC(N)=O)c2)CS1	CC1(N)C=C(C(O)=C2C=CNC(NCC(N)=O)=C2)CS1	33.4	33.3
CC1(N)CC(C(=O)c2ccnc(NCC(N)=O)c2)CS1	CC1(N)CC(C(O)=C2C=CNC(N=CC(=N)O)=C2)CS1	43.9	44.2
CC1(N)CC(C(=O)c2ccnc(NCC(N)=O)c2)CS1	CC1(N)CC(C(=O)c2ccnc(NC=C(N)O)c2)CS1	22.0	22.3
CC1(N)CC(C(=O)c2ccnc(NCC(N)=O)c2)CS1	CC1(N)CC(C(=O)c2cc[nH]c(=NCC(N)=O)c2)CS1	11.9	12.0
CC1(NC(=O)Nc2csnn2)CCC(NNC=O)C1	CC1(NC(O)=Nc2csnn2)CCC(NNC=O)C1	14.6	13.3
CC1(NC(=O)Nc2csnn2)CCC(NNC=O)C1	CC1(N=C(O)Nc2csnn2)CCC(NNC=O)C1	21.9	21.2
CC1(NC(=O)Nc2csnn2)CCC(NNC=O)C1	CC1(NC(=O)Nc2csnn2)CCC(NN=CO)C1	7.6	7.9
CC1(NC(=O)Nc2csnn2)CCC(NNC=O)C1	CC1(NC(O)=Nc2csnn2)CCC(NN=CO)C1	21.4	20.7
CC1(OC(C(=O)n2ncnn2)C(C)(C)C)CCCCNC1	CC1(OC(=C(O)n2ncnn2)C(C)(C)C)CCCCNC1	15.0	16.1
CC1(S)SCNCCc2c1nc(O)c(S(N)(=O)=O)c2[Si](C)(C)C	CC1(S)SCNCCc2c1[nH]c(=O)c(S(N)(=O)=O)c2[Si](C)(C)C	2.3	1.3
CC12CCCSC1CCCC2([Si](C)(C)C)S(=O)(=O)Nc1cnsn1	CC12CCCSC1CCCC2([Si](C)(C)C)S(=O)(=O)N=c1cns[nH]1	10.5	10.5